## Bond strengths (calculated, gas phase, 298.15 K, machine-learned potential, ±2 kJ/mol)

### COP(=O)(CC=O)OC

bond,radicals formed,bond dissociation enthalpy (kJ/mol)
C-O,[CH3] (methyl radical) + COP([O])(=O)CC=O,383
O-P,C[O] (methoxy radical) + CO[P](=O)CC=O,460
C-P,CO[P](=O)OC + [CH2]C=O,352
C-C,[CH2]P(=O)(OC)OC + [CH]=O (formyl radical),348
C-H,[CH2]OP(=O)(CC=O)OC + [H] (hydrogen atom),417
C-H,COP(=O)([CH]C=O)OC + [H] (hydrogen atom),403
C-H,COP(=O)(C[C]=O)OC + [H] (hydrogen atom),379

### COP(=O)(CCC(=O)O)OC

bond,radicals formed,bond dissociation enthalpy (kJ/mol)
C-O,[CH3] (methyl radical) + COP([O])(=O)CCC(=O)O,379
O-P,C[O] (methoxy radical) + CO[P](=O)CCC(=O)O,464
C-P,CO[P](=O)OC + [CH2]CC(=O)O,387
C-C,[CH2]P(=O)(OC)OC + [CH2]C(=O)O,366
C-C,[CH2]CP(=O)(OC)OC + O=[C]O,390
C-O,COP(=O)(CC[C]=O)OC + [OH] (hydroxyl radical),461
C-H,[CH2]OP(=O)(CCC(=O)O)OC + [H] (hydrogen atom),419
C-H,COP(=O)([CH]CC(=O)O)OC + [H] (hydrogen atom),411
C-H,COP(=O)(C[CH]C(=O)O)OC + [H] (hydrogen atom),390
O-H,COP(=O)(CCC([O])=O)OC + [H] (hydrogen atom),461

### COP(=O)(CCCO)OC

bond,radicals formed,bond dissociation enthalpy (kJ/mol)
C-O,[CH3] (methyl radical) + COP([O])(=O)CCCO,382
O-P,C[O] (methoxy radical) + CO[P](=O)CCCO,460
C-P,CO[P](=O)OC + [CH2]CCO,398
C-C,[CH2]P(=O)(OC)OC + [CH2]CO,390
C-C,[CH2]CP(=O)(OC)OC + [CH2]O,373
C-O,[CH2]CCP(=O)(OC)OC + [OH] (hydroxyl radical),409
C-H,[CH2]OP(=O)(CCCO)OC + [H] (hydrogen atom),413
C-H,COP(=O)([CH]CCO)OC + [H] (hydrogen atom),413
C-H,COP(=O)(C[CH]CO)OC + [H] (hydrogen atom),408
C-H,COP(=O)(CC[CH]O)OC + [H] (hydrogen atom),391
O-H,COP(=O)(CCC[O])OC + [H] (hydrogen atom),447

### COP(=O)(CCF)OC

bond,radicals formed,bond dissociation enthalpy (kJ/mol)
C-O,[CH3] (methyl radical) + COP([O])(=O)CCF,378
O-P,C[O] (methoxy radical) + CO[P](=O)CCF,461
C-P,CO[P](=O)OC + [CH2]CF,385
C-C,[CH2]P(=O)(OC)OC + [CH2]F,384
C-F,[CH2]CP(=O)(OC)OC + [F] (fluorine atom),468
C-H,[CH2]OP(=O)(CCF)OC + [H] (hydrogen atom),414
C-H,COP(=O)([CH]CF)OC + [H] (hydrogen atom),420
C-H,COP(=O)(C[CH]F)OC + [H] (hydrogen atom),416